## Calculated effects of one substituent (gas phase, 298.15 K, machine-learned potential, ±0.5 kcal/mol)

### Bond dissociation enthalpy

substituent        molecule            product                      bond dissociation enthalpy (kcal/mol)
vinyl              C=CCSC(=O)CCCO      C=CCSC(=O)[CH]CCO + [H]      92.1
oxiranyl           O=C(CCCO)SCC1CO1    O=C([CH]CCO)SCC1CO1 + [H]    92.5
H                  CSC(=O)CCCO         CSC(=O)[CH]CCO + [H]         92.6
silyl              O=C(CCCO)SC[SiH3]   O=C([CH]CCO)SC[SiH3] + [H]   92.8
dimethylphosphino  CP(C)CSC(=O)CCCO    CP(C)CSC(=O)[CH]CCO + [H]    93.8
2-furyl            O=C(CCCO)SCc1ccco1  O=C([CH]CCO)SCc1ccco1 + [H]  94.5

substituent      molecule                 product                          bond dissociation enthalpy (kcal/mol)
isopropyl        CC(=O)Oc1cscc1C(C)C      CC(=O)Oc1cs[c]c1C(C)C + [H]      117.5
aminomethyl      CC(=O)Oc1cscc1CN         CC(=O)Oc1cs[c]c1CN + [H]         117.5
carbamoyl        CC(=O)Oc1cscc1C(N)=O     CC(=O)Oc1cs[c]c1C(N)=O + [H]     117.7
benzyl           CC(=O)Oc1cscc1Cc1ccccc1  CC(=O)Oc1cs[c]c1Cc1ccccc1 + [H]  117.7
methyl           CC(=O)Oc1cscc1C          CC(=O)Oc1cs[c]c1C + [H]          117.9
H                CC(=O)Oc1ccsc1           CC(=O)Oc1c[c]sc1 + [H]           118.0
dimethylamino    CC(=O)Oc1cscc1N(C)C      CC(=O)Oc1cs[c]c1N(C)C + [H]      118.0
methoxy          COc1cscc1OC(C)=O         COc1[c]scc1OC(C)=O + [H]         118.6
carboxy          CC(=O)Oc1cscc1C(=O)O     CC(=O)Oc1cs[c]c1C(=O)O + [H]     118.9
trifluoromethyl  CC(=O)Oc1cscc1C(F)(F)F   CC(=O)Oc1cs[c]c1C(F)(F)F + [H]   119.4
hydroxy          CC(=O)Oc1cscc1O          CC(=O)Oc1cs[c]c1O + [H]          119.9
fluoro           CC(=O)Oc1cscc1F          CC(=O)Oc1cs[c]c1F + [H]          120.2

### Deprotonation enthalpy

substituent      molecule                  product                       deprotonation enthalpy (kcal/mol)
nitro            CC(=O)NCC#CC[N+](=O)[O-]  CC(=O)NCC#C[CH-][N+](=O)[O-]  332.6
formyl           CC(=O)NCC#CCC=O           CC(=O)NCC#C[CH-]C=O           338.4
acetyl           CC(=O)CC#CCNC(C)=O        CC(=O)[CH-]C#CCNC(C)=O        340.9
cyano            CC(=O)NCC#CCC#N           CC(=O)NCC#C[CH-]C#N           342.5
carboxy          CC(=O)NCC#CCC(=O)O        CC(=O)NCC#C[CH-]C(=O)O        343.6
methylsulfonyl   CC(=O)NCC#CCS(C)(=O)=O    CC(=O)NCC#C[CH-]S(C)(=O)=O    343.9
methoxycarbonyl  COC(=O)CC#CCNC(C)=O       COC(=O)[CH-]C#CCNC(C)=O       347.3
carbamoyl        CC(=O)NCC#CCC(N)=O        CC(=O)NCC#C[CH-]C(N)=O        351.3